## Electron affinities of radicals, computed (gas phase, 298.15 K, from a machine-learned potential, ±0.4 kcal/mol)

{"radical": "[N-]=[N+]=C[CH]C=O", "anion": "[N-]=[N+]=C[CH-]C=O", "electron_affinity_kcal_per_mol": 37.6}
{"radical": "CS(=O)(=O)[CH]C=[N+]=[N-]", "anion": "CS(=O)(=O)[CH-]C=[N+]=[N-]", "electron_affinity_kcal_per_mol": 41.2}
{"radical": "[CH2]S(=O)(=O)CC=[N+]=[N-]", "anion": "[CH2-]S(=O)(=O)CC=[N+]=[N-]", "electron_affinity_kcal_per_mol": 57.3}
{"radical": "[N-]=[N+]=CCB([O])O", "anion": "[N-]=[N+]=CCB([O-])O", "electron_affinity_kcal_per_mol": 77.7}